Calculated bonds broken and formed (gas phase, 298.15 K, bond dissociation enthalpies in kJ/mol, ±2 kJ/mol)

c1ncc(C2CC2)[nH]1 + C → Cc1ncc(C2CC2)[nH]1 + [H][H]
Broken: C-H in c1ncc(C2CC2)[nH]1 486.0, C-H in C 438.0
Formed: C-C in Cc1ncc(C2CC2)[nH]1 457.0, H-H in [H][H] 435.4
ΔH = 924.0 - 892.4 = 31.6 kJ/mol